Computed bond lengths and angles of FC(F)(F)c1ccc2ccc(S)nc2c1 (gas phase, atoms numbered as in the SMILES, hydrogens last):

bond: length (Å)
F1-C2: 1.333
C2-F3: 1.340
C2-F4: 1.341
C2-C5: 1.500
C5:C6: 1.414
C6:C7: 1.369
C7:C8: 1.414
C8:C9: 1.417
C9:C10: 1.363
C10:C11: 1.423
C11-S12: 1.759
C11:N13: 1.309
N13:C14: 1.365
C14:C15: 1.414
C15:C5: 1.370
C14:C8: 1.413

angle: value (degrees)
F1-C2-F3: 107.4
F1-C2-F4: 107.3
F1-C2-C5: 112.7
F3-C2-F4: 106.6
F3-C2-C5: 111.3
F4-C2-C5: 111.3
C2-C5-C6: 117.7
C2-C5-C15: 120.9
C6-C5-C15: 121.3
C5-C6-C7: 119.6
C6-C7-C8: 120.4
C7-C8-C9: 122.9
C7-C8-C14: 119.6
C9-C8-C14: 117.5